**Calculated reaction enthalpies from bond strengths (isolated molecules, 298.15 K, bond dissociation enthalpies in kcal/mol, machine-learned potential, ±0.7 kcal/mol)**

O=C(NC(CO)c1ccccc1)c1ccccc1 + OO (hydrogen peroxide) → O=C(O)c1ccccc1 (benzoic acid) + OCC(NO)c1ccccc1; broken C-N in O=C(NC(CO)c1ccccc1)c1ccccc1 96.2, O-O in OO (hydrogen peroxide) 50.1; formed C-O in O=C(O)c1ccccc1 (benzoic acid) 109.5, N-O in OCC(NO)c1ccccc1 62.6; ΔH 146.3 - 172.1 = -25.8 kcal/mol